Computed vibrations (isolated molecules, harmonic)

**N[C@@]1(Cc2c[nH]cn2)CCC[C@@]2(Nc3cnncn3)CN[C@H]12, C14H20N8**

Vibrational wavenumbers, cm⁻¹: 35, 46, 62, 83, 84, 103, 132, 161, 181, 196, 220, 250, 287, 303, 318, 337, 341, 381, 386, 414, 423, 437, 480, 496, 544, 570, 579, 594, 642, 652, 669, 671, 684, 734, 743, 764, 790, 798, 822, 830, 839, 863, 885, 890, 913, 922, 931, 945, 952, 977, 988, 991, 1002, 1004, 1018, 1029, 1051, 1064, 1080, 1092, 1096, 1100, 1144, 1147, 1156, 1193, 1207, 1221, 1227, 1235, 1252, 1264, 1277, 1291, 1312, 1320, 1329, 1338, 1346, 1359, 1364, 1367, 1378, 1386, 1388, 1417, 1444, 1459, 1478, 1483, 1498, 1499, 1508, 1513, 1532, 1557, 1604, 1610, 1637, 1655, 2919, 3018, 3034, 3044, 3051, 3062, 3087, 3095, 3108, 3108, 3160, 3183, 3187, 3265, 3283, 3448, 3469, 3508, 3559, 3676
Zero-point energy: 222.3 kcal/mol
Entropy at 298.15 K (vibrations below 60 cm^-1 counted as 60): 570.3 J/(mol K)
Rotational constants (GHz): 0.417, 0.248, 0.181

**N[C@@]1(Cc2c[nH]cn2)CCC[C@]2(Nc3cnncn3)CN[C@@H]12, C14H20N8**

Vibrational wavenumbers, cm⁻¹: 32, 38, 51, 64, 83, 112, 128, 166, 175, 184, 200, 241, 264, 304, 310, 328, 350, 370, 385, 392, 436, 448, 488, 501, 529, 540, 563, 632, 648, 663, 670, 683, 718, 740, 745, 750, 783, 800, 832, 841, 842, 862, 888, 907, 910, 918, 949, 950, 977, 979, 983, 992, 998, 1003, 1010, 1042, 1047, 1053, 1076, 1093, 1101, 1114, 1140, 1143, 1163, 1187, 1214, 1219, 1231, 1238, 1248, 1262, 1285, 1294, 1298, 1312, 1325, 1330, 1343, 1358, 1360, 1367, 1370, 1372, 1387, 1420, 1440, 1460, 1471, 1477, 1491, 1498, 1509, 1512, 1529, 1564, 1590, 1607, 1632, 1657, 2983, 3019, 3031, 3034, 3050, 3059, 3067, 3084, 3102, 3122, 3140, 3170, 3186, 3264, 3277, 3386, 3462, 3515, 3542, 3679
Zero-point energy: 222.1 kcal/mol
Entropy at 298.15 K (vibrations below 60 cm^-1 counted as 60): 575.9 J/(mol K)
Rotational constants (GHz): 0.673, 0.145, 0.137

**CC(C)(C)c1c[nH]c2ccccc12, C12H15N**

Vibrational wavenumbers, cm⁻¹: 71, 100, 156, 209, 222, 236, 259, 302, 309, 315, 332, 370, 384, 432, 465, 498, 548, 582, 587, 655, 666, 750, 777, 778, 816, 843, 856, 892, 945, 946, 952, 960, 983, 1032, 1035, 1054, 1058, 1116, 1145, 1168, 1206, 1246, 1248, 1271, 1292, 1337, 1365, 1376, 1398, 1399, 1426, 1453, 1485, 1490, 1492, 1496, 1508, 1510, 1525, 1527, 1594, 1620, 1668, 3026, 3028, 3033, 3102, 3103, 3105, 3108, 3120, 3123, 3179, 3187, 3198, 3208, 3261, 3697
Zero-point energy: 151.8 kcal/mol
Entropy at 298.15 K (vibrations below 60 cm^-1 counted as 60): 438.3 J/(mol K)
Rotational constants (GHz): 1.556, 0.609, 0.484

**CC(=O)CCC[C@@H](C)Cl, C7H13ClO**

Vibrational wavenumbers, cm⁻¹: 23, 34, 72, 94, 136, 170, 237, 254, 267, 339, 382, 433, 469, 479, 606, 642, 742, 807, 827, 928, 953, 974, 1003, 1044, 1062, 1107, 1133, 1156, 1188, 1218, 1247, 1295, 1312, 1341, 1374, 1388, 1407, 1416, 1421, 1456, 1475, 1477, 1487, 1494, 1496, 1504, 1773, 3024, 3027, 3042, 3045, 3050, 3064, 3074, 3090, 3107, 3115, 3122, 3139, 3164
Zero-point energy: 118.9 kcal/mol
Entropy at 298.15 K (vibrations below 60 cm^-1 counted as 60): 441.3 J/(mol K)
Rotational constants (GHz): 3.076, 0.536, 0.487